**Conformers (computed, gas phase, atoms numbered as in the SMILES, hydrogens last, ±0.4 kJ/mol)**

CC(=O)OC/C(O)=C\C1CCC1:

| conformer | shape | ΔE (kJ/mol) |
| --- | --- | --- |
| 1 | C1-C2-O4-C5 -174°; C2-O4-C5-C6 -81°; O4-C5-C6-O7 79°; C5-C6-O7-H18 -13°; C6-C8-C9-C10 130°; hydrogen bond O7-H···O3 1.88 Å | 0.00 |
| 2 | C1-C2-O4-C5 -177°; C2-O4-C5-C6 88°; O4-C5-C6-O7 70°; C5-C6-O7-H18 -176°; C6-C8-C9-C10 124° | 7.78 |
| 3 | C1-C2-O4-C5 -175°; C2-O4-C5-C6 -80°; O4-C5-C6-O7 77°; C5-C6-O7-H18 -12°; C6-C8-C9-C10 67°; hydrogen bond O7-H···O3 1.88 Å | 8.81 |
| 4 | C1-C2-O4-C5 -174°; C2-O4-C5-C6 -82°; O4-C5-C6-O7 78°; C5-C6-O7-H18 -12°; C6-C8-C9-C10 -61°; hydrogen bond O7-H···O3 1.88 Å | 12.28 |

CC(=O)OC/C(O)=C/CF:

| conformer | shape | ΔE (kJ/mol) |
| --- | --- | --- |
| 1 | C1-C2-O4-C5 -174°; C2-O4-C5-C6 -82°; O4-C5-C6-O7 70°; C5-C6-O7-H16 -3°; C6-C8-C9-F10 124°; hydrogen bond O7-H···O3 1.85 Å | 0.00 |
| 2 | C1-C2-O4-C5 176°; C2-O4-C5-C6 81°; O4-C5-C6-O7 -73°; C5-C6-O7-H16 8°; C6-C8-C9-F10 124°; hydrogen bond O7-H···O3 1.84 Å | 0.41 |
| 3 | C1-C2-O4-C5 -178°; C2-O4-C5-C6 86°; O4-C5-C6-O7 72°; C5-C6-O7-H16 -178°; C6-C8-C9-F10 -1° | 10.17 |
| 4 | C1-C2-O4-C5 -180°; C2-O4-C5-C6 180°; O4-C5-C6-O7 -179°; C5-C6-O7-H16 180°; C6-C8-C9-F10 0° | 10.73 |
| 5 | C1-C2-O4-C5 179°; C2-O4-C5-C6 -178°; O4-C5-C6-O7 68°; C5-C6-O7-H16 -180°; C6-C8-C9-F10 0° | 12.43 |

19
CC(=O)OC/C(O)=C/CF conformer 1, 0.00 kJ/mol
C 2.1972 1.7545 2.0037
C 1.2014 1.5577 0.9055
O 0.2644 2.2917 0.6791
O 1.4656 0.4574 0.1944
C 0.6488 0.2328 -0.9804
C -0.6715 -0.3947 -0.6699
O -1.5775 0.3710 -0.0132
C -0.9621 -1.6433 -1.0515
C -2.2805 -2.2851 -0.8174
F -2.8065 -2.7338 -2.0302
H 2.1903 0.8833 2.6548
H 3.1953 1.8443 1.5814
H 1.9433 2.6453 2.5659
H 0.5091 1.1873 -1.4876
H 1.2383 -0.4346 -1.5981
H -1.1705 1.2279 0.1834
H -0.2030 -2.2177 -1.5617
H -2.9880 -1.5832 -0.3840
H -2.1940 -3.1609 -0.1744

19
CC(=O)OC/C(O)=C/CF conformer 2, 0.41 kJ/mol
C 2.1647 2.2485 -1.3635
C 1.3951 0.9673 -1.3119
O 1.8717 -0.1310 -1.5003
O 0.1125 1.1713 -1.0009
C -0.7498 0.0072 -1.0070
C -0.6435 -0.8057 0.2437
O 0.4861 -1.5375 0.4095
C -1.6377 -0.8458 1.1377
C -1.5895 -1.6534 2.3831
F -1.8015 -0.8236 3.4855
H 3.0876 2.0924 -1.9103
H 1.5706 3.0380 -1.8131
H 2.4009 2.5436 -0.3419
H -1.7503 0.4140 -1.0972
H -0.5082 -0.5926 -1.8841
H 1.1110 -1.2978 -0.2914
H -2.5231 -0.2560 0.9508
H -2.3756 -2.4076 2.4071
H -0.6211 -2.1314 2.5043

19
CC(=O)OC/C(O)=C/CF conformer 3, 10.17 kJ/mol
C 0.9209 -2.7915 1.4928
C 1.1218 -1.5616 0.6601
O 1.4171 -1.5469 -0.5073
O 0.9307 -0.4520 1.4005
C 1.0498 0.7925 0.6893
C -0.2439 1.1741 0.0475
O -1.1578 1.5719 0.9710
C -0.4199 1.1110 -1.2764
C -1.6420 1.4589 -2.0533
F -2.6920 1.8664 -1.2211
H -0.0946 -2.8018 1.8828
H 1.0986 -3.6716 0.8860
H 1.6002 -2.7745 2.3421
H 1.3096 1.5223 1.4511
H 1.8371 0.7140 -0.0537
H -1.9805 1.7748 0.5138
H 0.4061 0.7321 -1.8619
H -1.4557 2.2808 -2.7446
H -2.0054 0.6010 -2.6188

19
CC(=O)OC/C(O)=C/CF conformer 4, 10.73 kJ/mol
C -2.6514 -2.0612 0.5454
C -1.7507 -1.1495 1.3218
O -1.8107 -0.9394 2.5041
O -0.8374 -0.5733 0.5137
C 0.0636 0.3101 1.1760
C 1.0272 0.8787 0.1846
O 1.8858 1.7009 0.8417
C 1.0204 0.6072 -1.1219
C 1.9474 1.1382 -2.1604
F 2.9015 2.0087 -1.6166
H -3.3609 -2.5246 1.2208
H -3.1781 -1.4919 -0.2177
H -2.0589 -2.8225 0.0428
H -0.4896 1.1157 1.6585
H 0.6074 -0.2247 1.9542
H 2.5078 2.0615 0.2013
H 0.2630 -0.0739 -1.4798
H 2.5025 0.3361 -2.6466
H 1.4111 1.7039 -2.9220

CC(C)(C)/C=C(/O)CB(O)O:

| conformer | shape | ΔE (kJ/mol) |
| --- | --- | --- |
| 1 | C1-C2-C5-C6 -58°; C5-C6-O7-H22 1°; C5-C6-C8-B9 112°; C6-C8-B9-O10 -143°; C8-B9-O10-H25 -179° | 0.00 |
| 2 | C1-C2-C5-C6 -58°; C5-C6-O7-H22 1°; C5-C6-C8-B9 113°; C6-C8-B9-O10 -146°; C8-B9-O10-H25 2° | 11.70 |
| 3 | C1-C2-C5-C6 63°; C5-C6-O7-H22 -152°; C5-C6-C8-B9 119°; C6-C8-B9-O10 53°; C8-B9-O10-H25 -178°; hydrogen bond O7-H···O10 2.02 Å | 15.61 |

CC(C)(C)/C=C(\O)CB(O)O:

| conformer | shape | ΔE (kJ/mol) |
| --- | --- | --- |
| 1 | C1-C2-C5-C6 61°; C5-C6-O7-H22 1°; C5-C6-C8-B9 121°; C6-C8-B9-O10 30°; C8-B9-O10-H25 0° | 0.00 |
| 2 | C1-C2-C5-C6 -179°; C5-C6-O7-H22 3°; C5-C6-C8-B9 95°; C6-C8-B9-O10 -26°; C8-B9-O10-H25 2° | 6.33 |
| 3 | C1-C2-C5-C6 62°; C5-C6-O7-H22 154°; C5-C6-C8-B9 112°; C6-C8-B9-O10 -165°; C8-B9-O10-H25 -179° | 7.43 |
| 4 | C1-C2-C5-C6 61°; C5-C6-O7-H22 0°; C5-C6-C8-B9 119°; C6-C8-B9-O10 31°; C8-B9-O10-H25 0° | 10.72 |

CC(C)(C)/C=C(/O)CC(C)(C)C:

| conformer | shape | ΔE (kJ/mol) |
| --- | --- | --- |
| 1 | C1-C2-C5-C6 -64°; C5-C6-O7-H23 -1°; C5-C6-C8-C9 -121°; C6-C8-C9-C10 44° | 0.00 |
| 2 | C1-C2-C5-C6 14°; C5-C6-O7-H23 173°; C5-C6-C8-C9 106°; C6-C8-C9-C10 64° | 6.74 |

CC(C)(C)/C=C(\O)CC(C)(C)C:

| conformer | shape | ΔE (kJ/mol) |
| --- | --- | --- |
| 1 | C1-C2-C5-C6 179°; C5-C6-O7-H23 -180°; C5-C6-C8-C9 100°; C6-C8-C9-C10 59° | 0.00 |
| 2 | C1-C2-C5-C6 61°; C5-C6-O7-H23 0°; C5-C6-C8-C9 100°; C6-C8-C9-C10 -180° | 0.84 |
| 3 | C1-C2-C5-C6 -2°; C5-C6-O7-H23 0°; C5-C6-C8-C9 100°; C6-C8-C9-C10 -61° | 1.61 |
| 4 | C1-C2-C5-C6 -180°; C5-C6-O7-H23 180°; C5-C6-C8-C9 1°; C6-C8-C9-C10 62° | 14.78 |
| 5 | C1-C2-C5-C6 61°; C5-C6-O7-H23 -1°; C5-C6-C8-C9 -5°; C6-C8-C9-C10 -60° | 15.07 |